Relaxed molecules, computed positions (Å). Atoms in the order of the SMILES, hydrogens last

atom x y z
C1 0.245 -1.191 4.254
C2 -0.332 -0.970 2.886
O3 -1.511 -0.744 2.697
N4 0.625 -1.104 1.854
C5 0.307 -0.497 0.758
C6 1.151 -0.564 -0.394
C7 0.970 -0.017 -1.632
N8 -0.090 0.601 -2.198
C9 0.103 1.378 -3.404
C10 -1.348 0.785 -1.514
H11 -0.507 -1.008 5.013
H12 1.107 -0.542 4.399
H13 0.605 -2.217 4.320
H14 -0.605 0.094 0.741
H15 2.075 -1.107 -0.256
H16 1.802 -0.115 -2.321
H17 1.020 1.068 -3.896
H18 -0.732 1.217 -4.086
H19 0.171 2.447 -3.187
H20 -1.302 1.577 -0.762
H21 -2.105 1.050 -2.248
H22 -1.645 -0.142 -1.025

Bonds of each atom but hydrogen, with their lengths:
C1: C2 1.501, H11 1.084, H12 1.089, H13 1.089
C2: C1 1.501, O3 1.215, N4 1.414
O3: C2 1.215
N4: C2 1.414, C5 1.293
C5: N4 1.293, C6 1.430, H14 1.087
C6: C5 1.430, C7 1.366, H15 1.081
C7: C6 1.366, N8 1.351, H16 1.085
N8: C7 1.351, C9 1.448, C10 1.444
C9: N8 1.448, H17 1.086, H18 1.090, H19 1.093
C10: N8 1.444, H20 1.093, H21 1.087, H22 1.089

Double bonds: C2=O3, N4=C5, C6=C7

SMILES: CC(=O)/N=C/C=C\N(C)C

atom x y z
O1 -0.749 -0.808 -2.402
C2 -0.243 0.126 -1.854
O3 0.553 1.004 -2.507
C4 1.002 2.038 -1.613
C5 0.859 1.449 -0.218
C6 -0.367 0.553 -0.398
C7 -0.474 -0.581 0.550
C8 -0.529 -1.930 0.426
C9 -0.618 -2.448 1.760
C10 -0.612 -1.376 2.584
O11 -0.525 -0.222 1.866
H12 2.022 2.286 -1.887
H13 0.367 2.914 -1.755
H14 0.731 2.206 0.551
H15 1.725 0.837 0.028
H16 -1.273 1.166 -0.339
H17 -0.527 -2.474 -0.501
H18 -0.682 -3.480 2.057
H19 -0.661 -1.262 3.651

Bonds of each atom but hydrogen, with their lengths:
O1: C2 1.195
C2: O1 1.195, O3 1.353, C6 1.522
O3: C2 1.353, C4 1.439
C4: O3 1.439, C5 1.521, H12 1.085, H13 1.091
C5: C4 1.521, C6 1.529, H14 1.087, H15 1.089
C6: C2 1.522, C5 1.529, C7 1.482, H16 1.095
C7: C6 1.482, C8 1.356, O11 1.365
C8: C7 1.356, C9 1.434, H17 1.075
C9: C8 1.434, C10 1.352, H18 1.076
C10: C9 1.352, O11 1.362, H19 1.074
O11: C7 1.365, C10 1.362

Double bond: O1=C2
Aromatic bonds: C7:C8, C7:O11, C8:C9, C9:C10, C10:O11

SMILES: O=C1OCC[C@@H]1c1ccco1

atom x y z
C1 2.061 0.450 0.793
C2 1.354 0.307 1.912
C3 -0.147 0.218 1.948
C4 -0.717 1.463 2.596
Cl5 -2.455 1.287 2.935
O6 -0.708 0.128 0.654
C7 -0.706 -1.128 0.115
C8 -0.813 -1.336 -1.195
C9 -0.868 -0.264 -2.238
C10 0.245 -0.420 -3.270
H11 1.572 0.495 -0.170
H12 3.138 0.514 0.821
H13 1.852 0.253 2.873
H14 -0.449 -0.653 2.539
H15 -0.221 1.664 3.540
H16 -0.595 2.312 1.928
H17 -0.645 -1.940 0.831
H18 -0.853 -2.368 -1.518
H19 -0.805 0.711 -1.756
H20 -1.835 -0.301 -2.746
H21 0.184 -1.390 -3.763
H22 1.225 -0.352 -2.796
H23 0.183 0.352 -4.036

Bonds of each atom but hydrogen, with their lengths:
C1: C2 1.331, H11 1.081, H12 1.079
C2: C1 1.331, C3 1.504, H13 1.084
C3: C2 1.504, C4 1.515, O6 1.413, H14 1.095
C4: C3 1.515, Cl5 1.779, H15 1.085, H16 1.087
Cl5: C4 1.779
O6: C3 1.413, C7 1.367
C7: O6 1.367, C8 1.331, H17 1.084
C8: C7 1.331, C9 1.497, H18 1.082
C9: C8 1.497, C10 1.526, H19 1.089, H20 1.093
C10: C9 1.526, H21 1.090, H22 1.091, H23 1.089

Double bonds: C1=C2, C7=C8

SMILES: C=C[C@@H](CCl)O/C=C\CC

atom x y z
C1 -2.042 0.218 0.933
C2 -0.836 1.094 0.631
N3 0.200 0.387 -0.108
C4 0.008 0.240 -1.534
C5 1.095 -0.355 0.608
C6 2.101 -1.169 -0.173
O7 1.098 -0.350 1.829
H8 -2.797 0.785 1.477
H9 -1.740 -0.628 1.546
H10 -2.498 -0.157 0.016
H11 -0.391 1.445 1.558
H12 -1.126 1.960 0.036
H13 -0.723 -0.535 -1.779
H14 -0.351 1.184 -1.941
H15 0.943 -0.002 -2.027
H16 2.740 -1.670 0.545
H17 2.709 -0.535 -0.817
H18 1.610 -1.912 -0.800

Bonds of each atom but hydrogen, with their lengths:
C1: C2 1.521, H8 1.090, H9 1.088, H10 1.091
C2: C1 1.521, N3 1.456, H11 1.087, H12 1.090
N3: C2 1.456, C4 1.446, C5 1.365
C4: N3 1.446, H13 1.093, H14 1.089, H15 1.084
C5: N3 1.365, C6 1.511, O7 1.221
C6: C5 1.511, H16 1.084, H17 1.089, H18 1.089
O7: C5 1.221

Double bond: C5=O7

SMILES: CCN(C)C(C)=O